**Bonds broken and formed, calculated (gas phase, 298.15 K, bond dissociation enthalpies in kcal/mol, ±0.4 kcal/mol)**

OCN=CCCl + [H][H] (hydrogen) → CO (methanol) + N=CCCl: ΔH -6.4 kcal/mol
  broken: C-N in OCN=CCCl 77.0, H-H in [H][H] (hydrogen) 104.1
  formed: C-H in CO (methanol) 96.0, N-H in N=CCCl 91.5